# Vibrations of CS[C@@H](O)/C=C\P(C)C, C6H13OPS (calculated, gas phase, harmonic)

Vibrational wavenumbers, cm⁻¹: 34, 57, 90, 121, 142, 158, 195, 207, 218, 221, 276, 289, 373, 400, 459, 564, 639, 662, 704, 734, 739, 780, 796, 836, 893, 921, 937, 973, 978, 987, 990, 1101, 1198, 1242, 1316, 1324, 1331, 1350, 1377, 1464, 1466, 1468, 1474, 1476, 1482, 1494, 1652, 3027, 3029, 3049, 3082, 3107, 3116, 3117, 3133, 3135, 3140, 3154, 3159, 3639
Zero-point energy: 113.6 kcal/mol
Entropy at 298.15 K (vibrations below 60 cm^-1 counted as 60): 462.2 J/(mol K)
Rotational constants (GHz): 2.142, 0.643, 0.596